## Proton affinities (calculated, gas phase, 298.15 K, ±0.02 eV)

### COC(=O)c1ccc(Cl)cc1CN

{"ion_formed": "COC(=O)c1ccc(Cl)cc1C[NH3+]", "atom": "N", "proton_affinity_ev": 9.995}

### COC(=O)c1ccc(F)cc1C(=O)O

{"ion_formed": "COC(=[OH+])c1ccc(F)cc1C(=O)O", "atom": "O", "proton_affinity_ev": 9.340}

### COC(=O)c1ccc(S(C)(=O)=O)cc1C(C)=O

{"ion_formed": "COC(=O)c1ccc(S(C)(=O)=O)cc1C(C)=[OH+]", "atom": "O", "proton_affinity_ev": 9.308}
{"ion_formed": "COC(=O)c1ccc(S(C)(=O)=[OH+])cc1C(C)=O", "atom": "O", "proton_affinity_ev": 8.457}

### COC(=O)c1ccc(S)cc1Cl

{"ion_formed": "COC(=[OH+])c1ccc(S)cc1Cl", "atom": "O", "proton_affinity_ev": 9.098}
{"ion_formed": "C[OH+]C(=O)c1ccc(S)cc1Cl", "atom": "O", "proton_affinity_ev": 8.160}
{"ion_formed": "COC(=O)c1ccc([SH2+])cc1Cl", "atom": "S", "proton_affinity_ev": 7.928}